## Bond strengths (computed, isolated molecules, 298.15 K, from a machine-learned potential, ±0.5 kcal/mol)

### Cc1ncccc1C=O

| bond | radicals formed | bond dissociation enthalpy (kcal/mol) |
| --- | --- | --- |
| C-C | methyl radical ([CH3]) + O=Cc1[c]nccc1 | 99.0 |
| C-C | Cc1[c]cccn1 + formyl radical ([CH]=O) | 97.3 |
| C-H | [CH2]c1ncccc1C=O + hydrogen atom ([H]) | 91.5 |
| C-H | Cc1n[c]ccc1C=O + hydrogen atom ([H]) | 107.2 |
| C-H | Cc1nc[c]cc1C=O + hydrogen atom ([H]) | 113.8 |
| C-H | Cc1ncc[c]c1C=O + hydrogen atom ([H]) | 112.5 |
| C-H | Cc1ncccc1[C]=O + hydrogen atom ([H]) | 90.0 |

### Cc1ncccc1CN

| bond | radicals formed | bond dissociation enthalpy (kcal/mol) |
| --- | --- | --- |
| C-C | methyl radical ([CH3]) + NCc1[c]nccc1 | 98.7 |
| C-C | Cc1[c]cccn1 + [CH2]N | 94.9 |
| C-N | [CH2]c1cccnc1C + amino radical ([NH2]) | 72.9 |
| C-H | [CH2]c1ncccc1CN + hydrogen atom ([H]) | 90.9 |
| C-H | Cc1n[c]ccc1CN + hydrogen atom ([H]) | 107.4 |
| C-H | Cc1nc[c]cc1CN + hydrogen atom ([H]) | 113.1 |
| C-H | Cc1ncc[c]c1CN + hydrogen atom ([H]) | 112.1 |
| C-H | Cc1ncccc1[CH]N + hydrogen atom ([H]) | 79.6 |
| N-H | Cc1ncccc1C[NH] + hydrogen atom ([H]) | 99.6 |